**Calculated conformers (gas phase, atoms numbered as in the SMILES, hydrogens last, ±0.1 kcal/mol)**

COC(=O)[C@@H]1CC[C@H](CCl)C1:

conformer: shape | relative energy (kcal/mol)
1: C1-O2-C3-O4 -1°; O2-C3-C5-C6 -80°; C7-C8-C9-Cl10 62° | 0.00
2: C1-O2-C3-O4 -1°; O2-C3-C5-C6 -91°; C7-C8-C9-Cl10 179° | 0.60
3: C1-O2-C3-O4 1°; O2-C3-C5-C6 -162°; C7-C8-C9-Cl10 180° | 0.64
4: C1-O2-C3-O4 1°; O2-C3-C5-C6 -163°; C7-C8-C9-Cl10 65° | 0.87

CC[P@@H]CC(C)C:

1: C1-C2-P3-C4 -169°; C2-P3-C4-C5 -179°; P3-C4-C5-C6 -64° | 0.00
2: C1-C2-P3-C4 -45°; C2-P3-C4-C5 -70°; P3-C4-C5-C6 -65° | 0.09
3: C1-C2-P3-C4 -168°; C2-P3-C4-C5 -80°; P3-C4-C5-C6 -67° | 0.23
4: C1-C2-P3-C4 79°; C2-P3-C4-C5 170°; P3-C4-C5-C6 -170° | 0.33
5: C1-C2-P3-C4 -166°; C2-P3-C4-C5 -99°; P3-C4-C5-C6 -175° | 0.41

C=Cc1ccc(C2CC2)nn1:

1: C1-C2-C3-C4 6°; C5-C6-C7-C8 146° | 0.00
2: C1-C2-C3-C4 8°; C5-C6-C7-C8 35° | 1.29

C=C(C)CC(=O)O/N=C\C:

1: C1-C2-C4-C5 112°; C2-C4-C5-O6 -3°; C4-C5-O7-N8 -1°; C5-O7-N8-C9 178° | 0.00
2: C1-C2-C4-C5 113°; C2-C4-C5-O6 89°; C4-C5-O7-N8 179°; C5-O7-N8-C9 -172° | 0.46
3: C1-C2-C4-C5 114°; C2-C4-C5-O6 -5°; C4-C5-O7-N8 179°; C5-O7-N8-C9 -180° | 0.52
4: C1-C2-C4-C5 114°; C2-C4-C5-O6 93°; C4-C5-O7-N8 -4°; C5-O7-N8-C9 176° | 0.54